Computed conformers of CCc1ccc(-c2ccncc2)o1 (isolated molecules, atoms numbered as in the SMILES, hydrogens last, machine-learned potential, ±0.1 kcal/mol)

conformer: shape | energy above the lowest (kcal/mol)
1: C1-C2-C3-C4 116°; C5-C6-C7-C8 -1° | 0.00
2: C1-C2-C3-C4 115°; C5-C6-C7-C8 -7° | 0.04